Calculated electron affinities of radicals (isolated molecules, 298.15 K, machine-learned potential, ±0.5 kcal/mol):

| radical | anion | electron affinity (kcal/mol) |
| --- | --- | --- |
| Cc1[nH]nc(F)c1C[NH] | Cc1[nH]nc(F)c1C[NH-] | 27.1 |
| Cc1[nH]ncc1C=N[O] | Cc1[nH]ncc1C=N[O-] | 39.9 |
| CC1=C(P(C)C)C=C[N]1 | Cc1[n-]ccc1P(C)C | 52.9 |
| CC1=C(CN)C(F)=N[N]1 | Cc1[n-]nc(F)c1CN | 69.8 |
| CC1=C(C=NO)C=N[N]1 | Cc1[n-]ncc1C=NO | 70.4 |